Bonds broken and formed (computed, gas phase, 298.15 K, bond dissociation enthalpies in kJ/mol, from a machine-learned potential, ±1.9 kJ/mol):

BrCCCC1CC1 + water (O) → OC(CBr)CC1CC1 + hydrogen ([H][H]); broken C-H in BrCCCC1CC1 401.3, O-H in water (O) 496.4; formed C-O in OC(CBr)CC1CC1 389.7, H-H in hydrogen ([H][H]) 435.4; ΔH 897.7 - 825.1 = 72.6 kJ/mol